# Calculated electron affinities of radicals (isolated molecules, 298.15 K, ±3 kJ/mol)

radical: anion, electron affinity (kJ/mol)
CS[CH]C(=O)Nc1cccc(C(N)=O)c1: CS[CH-]C(=O)Nc1cccc(C(N)=O)c1, 232.2
CSC1CN1C([NH])=O: CSC1CN1C([NH-])=O, 291.6
CSCC(=O)Nc1cccc(C([NH])=O)c1: CSCC(=O)Nc1cccc(C([NH-])=O)c1, 309.1
CSCC(=O)[N]c1cccc(C(N)=O)c1: CSCC(=O)[N-]c1cccc(C(N)=O)c1, 309.7